# Electron affinities of radicals, calculated (isolated molecules, 298.15 K, ±0.5 kcal/mol)

| radical | anion | electron affinity (kcal/mol) |
| --- | --- | --- |
| CC(C)C1=N[N]N=N1 | CC(C)c1nn[n-]n1 | 90.0 |